Molecules relaxed and distorted, calculated positions (Å). Atoms in the order of the SMILES, hydrogens last

CC(=O)O/C=C/C=C\C(C)(C)C

7.714 eV higher:
atom x y z
C1 1.368 3.013 4.161
C2 1.933 1.992 3.173
O3 3.189 1.564 3.256
O4 0.985 1.689 2.586
C5 1.552 0.670 1.354
C6 0.791 0.192 0.500
C7 1.158 -0.606 -0.599
C8 0.415 -1.277 -1.676
C9 -1.047 -1.172 -1.859
C10 -1.353 -1.944 -3.171
C11 -1.909 -1.622 -0.747
C12 -1.481 0.482 -2.122
H13 0.601 2.441 4.759
H14 0.758 3.627 3.962
H15 1.999 3.261 5.046
H16 2.631 0.480 1.386
H17 -0.310 0.587 0.442
H18 2.252 -0.790 -0.522
H19 0.945 -2.019 -2.198
H20 -1.087 -3.077 -3.006
H21 -0.808 -1.690 -3.964
H22 -2.429 -2.046 -3.307
H23 -1.568 -2.774 -0.389
H24 -2.850 -1.592 -0.823
H25 -1.774 -1.069 0.282
H26 -2.410 0.470 -2.314
H27 -0.910 0.649 -3.075
H28 -1.271 1.046 -1.279

Relaxed:
atom x y z
C1 1.340 2.901 4.268
C2 2.010 2.003 3.276
O3 3.175 1.718 3.251
O4 1.098 1.536 2.376
C5 1.566 0.692 1.393
C6 0.716 0.204 0.486
C7 1.179 -0.687 -0.562
C8 0.461 -1.261 -1.542
C9 -1.022 -1.146 -1.835
C10 -1.329 -2.004 -3.063
C11 -1.859 -1.673 -0.664
C12 -1.412 0.301 -2.153
H13 0.571 2.346 4.800
H14 0.854 3.723 3.747
H15 2.079 3.279 4.965
H16 2.624 0.480 1.430
H17 -0.324 0.488 0.551
H18 2.241 -0.906 -0.537
H19 1.017 -1.897 -2.223
H20 -1.074 -3.048 -2.880
H21 -0.758 -1.662 -3.928
H22 -2.389 -1.951 -3.314
H23 -1.608 -2.712 -0.451
H24 -2.921 -1.622 -0.913
H25 -1.699 -1.099 0.246
H26 -2.471 0.353 -2.407
H27 -0.838 0.673 -3.001
H28 -1.232 0.968 -1.312

CC(=O)C[C@@H](Br)c1ccc(C)cc1

Relaxed:
atom x y z
C1 -1.027 -1.686 -2.803
C2 -0.508 -2.166 -1.477
O3 -1.227 -2.655 -0.635
C4 0.987 -2.016 -1.238
C5 1.270 -1.698 0.219
Br6 3.215 -1.780 0.503
C7 0.727 -0.366 0.641
C8 1.168 0.820 0.054
C9 0.599 2.035 0.411
C10 -0.421 2.102 1.360
C11 -1.026 3.417 1.761
C12 -0.856 0.913 1.941
C13 -0.290 -0.306 1.589
H14 -2.068 -1.966 -2.925
H15 -0.928 -0.599 -2.838
H16 -0.424 -2.090 -3.617
H17 1.404 -1.245 -1.887
H18 1.457 -2.963 -1.516
H19 0.871 -2.482 0.854
H20 1.973 0.795 -0.670
H21 0.954 2.947 -0.053
H22 -0.702 3.706 2.761
H23 -2.114 3.358 1.774
H24 -0.737 4.210 1.073
H25 -1.650 0.938 2.677
H26 -0.651 -1.221 2.040

1.658 eV higher:
atom x y z
C1 -1.023 -1.743 -2.880
C2 -0.497 -2.130 -1.448
O3 -1.237 -2.646 -0.660
C4 0.975 -2.053 -1.203
C5 1.281 -1.690 0.212
Br6 3.257 -1.781 0.447
C7 0.739 -0.336 0.636
C8 1.159 0.808 0.001
C9 0.636 2.062 0.452
C10 -0.397 2.123 1.374
C11 -1.124 3.418 1.767
C12 -0.831 0.907 1.894
C13 -0.358 -0.301 1.576
H14 -2.039 -2.023 -2.907
H15 -0.963 -0.630 -2.855
H16 -0.438 -2.057 -3.613
H17 1.453 -1.191 -1.907
H18 1.549 -2.942 -1.495
H19 0.838 -2.521 0.845
H20 1.951 0.786 -0.601
H21 0.982 2.876 -0.106
H22 -0.697 3.720 2.713
H23 -2.125 3.368 1.778
H24 -0.757 4.204 1.038
H25 -1.594 0.998 2.729
H26 -0.602 -1.336 2.057

c1ccc(-c2cccc(-c3ccccc3)c2)cc1

Relaxed:
atom x y z
C1 -0.837 -2.917 -4.108
C2 0.142 -1.964 -3.849
C3 0.022 -1.118 -2.755
C4 -1.078 -1.208 -1.899
C5 -1.207 -0.303 -0.736
C6 -2.448 0.233 -0.381
C7 -2.555 1.097 0.702
C8 -1.432 1.430 1.448
C9 -0.183 0.901 1.117
C10 1.017 1.234 1.916
C11 1.215 2.530 2.401
C12 2.341 2.843 3.153
C13 3.288 1.863 3.435
C14 3.100 0.571 2.959
C15 1.975 0.258 2.206
C16 -0.088 0.040 0.023
C17 -2.058 -2.168 -2.169
C18 -1.938 -3.016 -3.263
H19 -0.746 -3.574 -4.961
H20 0.994 -1.872 -4.508
H21 0.776 -0.362 -2.574
H22 -3.323 -0.007 -0.970
H23 -3.518 1.510 0.966
H24 -1.525 2.085 2.304
H25 0.495 3.302 2.166
H26 2.481 3.851 3.514
H27 4.162 2.106 4.021
H28 3.827 -0.198 3.179
H29 1.824 -0.754 1.858
H30 0.878 -0.371 -0.244
H31 -2.906 -2.264 -1.504
H32 -2.700 -3.759 -3.452

1.896 eV higher:
atom x y z
C1 -0.837 -2.917 -4.108
C2 0.142 -1.964 -3.849
C3 0.022 -1.118 -2.755
C4 -1.078 -1.208 -1.899
C5 -1.431 -0.372 -0.887
C6 -2.448 0.233 -0.381
C7 -2.555 1.097 0.702
C8 -1.432 1.430 1.448
C9 -0.183 0.901 1.117
C10 1.017 1.234 1.916
C11 1.215 2.530 2.401
C12 2.341 2.843 3.153
C13 3.288 1.863 3.435
C14 3.100 0.571 2.959
C15 1.975 0.258 2.206
C16 -0.088 0.040 0.023
C17 -2.058 -2.168 -2.169
C18 -1.938 -3.016 -3.263
H19 -0.746 -3.574 -4.961
H20 0.994 -1.872 -4.508
H21 0.776 -0.362 -2.574
H22 -3.323 -0.007 -0.970
H23 -3.518 1.510 0.966
H24 -1.525 2.085 2.304
H25 0.495 3.302 2.166
H26 2.481 3.851 3.514
H27 4.162 2.106 4.021
H28 3.827 -0.198 3.179
H29 1.824 -0.754 1.858
H30 0.878 -0.371 -0.244
H31 -2.906 -2.264 -1.504
H32 -2.700 -3.759 -3.452

CS(=O)(=O)[C@@H]1C(=O)NC(=O)[C@@H]1O

Relaxed:
atom x y z
C1 1.739 -0.085 1.842
S2 1.440 0.083 0.115
O3 1.326 -1.230 -0.465
O4 2.380 1.022 -0.408
C5 -0.203 0.810 -0.031
C6 -1.182 0.095 0.892
O7 -1.279 0.236 2.086
N8 -1.920 -0.766 0.117
C9 -1.629 -0.713 -1.244
O10 -2.025 -1.480 -2.073
C11 -0.759 0.531 -1.452
O12 0.129 0.443 -2.510
H13 1.061 -0.813 2.274
H14 2.771 -0.423 1.904
H15 1.628 0.886 2.316
H16 -0.112 1.861 0.226
H17 -2.562 -1.435 0.513
H18 -1.447 1.344 -1.690
H19 0.646 -0.365 -2.413

4.778 eV higher:
atom x y z
C1 1.788 -0.181 1.896
S2 1.311 0.163 0.078
O3 1.188 -1.281 -0.502
O4 2.380 0.969 -0.483
C5 -0.299 0.896 -0.058
C6 -1.151 0.143 0.766
O7 -1.292 0.470 2.120
N8 -1.856 -0.734 0.188
C9 -1.687 -0.768 -1.279
O10 -2.070 -1.504 -2.101
C11 -0.810 0.707 -1.476
O12 0.138 0.591 -2.462
H13 1.021 -0.842 2.305
H14 2.760 -0.396 1.874
H15 1.604 0.877 2.196
H16 -0.074 1.786 0.269
H17 -2.600 -1.478 0.617
H18 -1.327 1.362 -1.759
H19 0.634 -0.294 -2.303